# Bond strengths, calculated (isolated molecules, 298.15 K, ±2 kJ/mol)

## C[Si](C)(C)CC(=O)CC(O)C(F)(F)F

bond: radicals formed, bond dissociation enthalpy (kJ/mol)
- C-F: C[Si](C)(C)CC(=O)CC(O)[C](F)F + fluorine atom ([F]), 534.6
- O-H: C[Si](C)(C)CC(=O)CC([O])C(F)(F)F + hydrogen atom ([H]), 456.4
- C-H: [CH2][Si](C)(C)CC(=O)CC(O)C(F)(F)F + hydrogen atom ([H]), 424.1
- C-O: C[Si](C)(C)CC(=O)C[CH]C(F)(F)F + hydroxyl radical ([OH]), 405.4
- C-H: C[Si](C)(C)[CH]C(=O)CC(O)C(F)(F)F + hydrogen atom ([H]), 399.2
- C-C: C[Si](C)(C)CC(=O)C[CH]O + F[C](F)F, 398.3
- C-H: C[Si](C)(C)CC(=O)[CH]C(O)C(F)(F)F + hydrogen atom ([H]), 396.0
- C-H: C[Si](C)(C)CC(=O)C[C](O)C(F)(F)F + hydrogen atom ([H]), 391.7
- C-Si: methyl radical ([CH3]) + C[Si](C)CC(=O)CC(O)C(F)(F)F, 388.8
- C-Si: C[Si](C)C + [CH2]C(=O)CC(O)C(F)(F)F, 372.8
- C-C: [CH2][Si](C)(C)C + O=[C]CC(O)C(F)(F)F, 369.5
- C-C: C[Si](C)(C)C[C]=O + [CH2]C(O)C(F)(F)F, 362.3
- C-C: [CH2]C(=O)C[Si](C)(C)C + O[CH]C(F)(F)F, 354.5

## COc1ccc(C2CCC(=O)N2)cc1

- C-H: COc1c[c]c(C2CCC(=O)N2)cc1 + hydrogen atom ([H]), 471.2
- C-H: COc1[c]cc(C2CCC(=O)N2)cc1 + hydrogen atom ([H]), 471.0
- N-H: COc1ccc(C2CCC(=O)[N]2)cc1 + hydrogen atom ([H]), 456.6
- C-O: methoxy radical (C[O]) + O=C1CCC(c2cc[c]cc2)N1, 427.3
- C-H: COc1ccc(C2[CH]CC(=O)N2)cc1 + hydrogen atom ([H]), 412.3
- C-C: COc1cc[c]cc1 + O=C1CC[CH]N1, 411.5
- C-H: [CH2]Oc1ccc(C2CCC(=O)N2)cc1 + hydrogen atom ([H]), 408.9
- C-H: COc1ccc(C2C[CH]C(=O)N2)cc1 + hydrogen atom ([H]), 400.4
- C-H: COc1ccc([C]2CCC(=O)N2)cc1 + hydrogen atom ([H]), 342.4
- C-O: methyl radical ([CH3]) + [O]c1ccc(C2CCC(=O)N2)cc1, 271.9

## C#CC=COC

- C-C: [C]#C + [CH]=COC, 584.4
- C-H: [C]#CC=COC + hydrogen atom ([H]), 527.0
- C-H: C#CC=[C]OC + hydrogen atom ([H]), 465.2
- C-O: [CH]=CC#C + methoxy radical (C[O]), 433.1
- C-H: C#C[C]=COC + hydrogen atom ([H]), 428.9
- C-H: C#CC=CO[CH2] + hydrogen atom ([H]), 413.3
- C-O: C#CC=C[O] + methyl radical ([CH3]), 240.3

## N#Cc1c[nH]cc1N

- C-C: [C]#N + Nc1[c]c[nH]c1, 604.8
- C-H: N#Cc1[c][nH]cc1N + hydrogen atom ([H]), 506.3
- C-H: N#Cc1c[nH][c]c1N + hydrogen atom ([H]), 479.4
- C-N: N#Cc1[c]c[nH]c1 + amino radical ([NH2]), 456.0
- N-H: N#Cc1c[nH]cc1[NH] + hydrogen atom ([H]), 366.1
- N-H: N#CC1=C[N]C=C1N + hydrogen atom ([H]), 355.1

## CN(C)N1CCN(CN)CC1

- N-H: CN(C)N1CCN(C[NH])CC1 + hydrogen atom ([H]), 421.5
- C-H: CN(C)N1[CH]CN(CN)CC1 + hydrogen atom ([H]), 389.9
- C-H: CN(C)N1C[CH]N(CN)CC1 + hydrogen atom ([H]), 388.7
- C-H: [CH2]N(C)N1CCN(CN)CC1 + hydrogen atom ([H]), 387.7
- C-H: CN(C)N1CCN([CH]N)CC1 + hydrogen atom ([H]), 386.8
- C-N: [CH2]N1CCN(N(C)C)CC1 + amino radical ([NH2]), 337.7
- C-N: CN(C)N1CC[N]CC1 + [CH2]N, 323.5
- C-N: methyl radical ([CH3]) + C[N]N1CCN(CN)CC1, 267.3
- N-N: C[N]C + NCN1CC[N]CC1, 242.5

## C=Cn1ccnc1

- C-H: C=Cn1[c]cnc1 + hydrogen atom ([H]), 502.7
- C-H: C=Cn1c[c]nc1 + hydrogen atom ([H]), 491.6
- C-H: C=Cn1[c]ncc1 + hydrogen atom ([H]), 489.6
- C-H: [CH]=Cn1ccnc1 + hydrogen atom ([H]), 473.2
- C-H: C=[C]n1ccnc1 + hydrogen atom ([H]), 460.4
- C-N: vinyl radical ([CH]=C) + C1=CN=C[N]1, 395.2

## CC(=O)C(NC(=O)c1ccccc1)C(=O)O

- C-H: CC(=O)C(NC(=O)c1c[c]ccc1)C(=O)O + hydrogen atom ([H]), 473.5
- C-H: CC(=O)C(NC(=O)c1cc[c]cc1)C(=O)O + hydrogen atom ([H]), 473.1
- O-H: CC(=O)C(NC(=O)c1ccccc1)C([O])=O + hydrogen atom ([H]), 472.5
- C-H: CC(=O)C(NC(=O)c1[c]cccc1)C(=O)O + hydrogen atom ([H]), 467.0
- C-O: CC(=O)C([C]=O)NC(=O)c1ccccc1 + hydroxyl radical ([OH]), 466.5
- N-H: CC(=O)C([N]C(=O)c1ccccc1)C(=O)O + hydrogen atom ([H]), 463.8
- C-C: CC(=O)C(N[C]=O)C(=O)O + phenyl radical ([c]1ccccc1), 438.5
- C-N: CC(=O)C([NH])C(=O)O + O=[C]c1ccccc1, 413.6
- C-H: [CH2]C(=O)C(NC(=O)c1ccccc1)C(=O)O + hydrogen atom ([H]), 402.9
- C-C: methyl radical ([CH3]) + O=[C]C(NC(=O)c1ccccc1)C(=O)O, 380.2
- C-N: CC(=O)[CH]C(=O)O + [NH]C(=O)c1ccccc1, 370.1
- C-H: CC(=O)[C](NC(=O)c1ccccc1)C(=O)O + hydrogen atom ([H]), 344.3
- C-C: CC(=O)[CH]NC(=O)c1ccccc1 + O=[C]O, 307.3
- C-C: acetyl radical (C[C]=O) + O=C(O)[CH]NC(=O)c1ccccc1, 284.8